Bonds broken and formed (computed, gas phase, 298.15 K, bond dissociation enthalpies in kcal/mol, machine-learned potential, ±0.5 kcal/mol):

NC(=O)c1coc(N)n1 + hydrogen chloride (Cl) → Nc1nc(Cl)co1 + formamide (NC=O); broken C-C in NC(=O)c1coc(N)n1 110.4, Cl-H in hydrogen chloride (Cl) 103.0; formed C-Cl in Nc1nc(Cl)co1 100.5, C-H in formamide (NC=O) 93.8; ΔH 213.4 - 194.3 = 19.1 kcal/mol

NC(=O)c1nc(N)co1 + hydrogen chloride (Cl) → NC(=O)c1nc(N)c(Cl)o1 + hydrogen ([H][H]); broken C-H in NC(=O)c1nc(N)co1 119.6, Cl-H in hydrogen chloride (Cl) 103.0; formed C-Cl in NC(=O)c1nc(N)c(Cl)o1 100.1, H-H in hydrogen ([H][H]) 104.1; ΔH 222.6 - 204.2 = 18.4 kcal/mol